## Computed enthalpies of isomers (gas phase, 298.15 K)

### C14H16 (±0.01 eV)

{"isomer": "C=C(C)c1cccc(/C=C\\C2CC2)c1", "relative_enthalpy_ev": 0.008}
{"isomer": "C=C(C)c1cccc(/C=C/C2CC2)c1", "relative_enthalpy_ev": 0.000}

### C13H15NO2 (±0.011 eV)

{"isomer": "O=C(O)C[C@@H]1CCC=C[C@@H]1c1ccncc1", "relative_enthalpy_ev": 0.023}
{"isomer": "O=C(O)C[C@@H]1CCC=C[C@H]1c1ccncc1", "relative_enthalpy_ev": 0.000}

### C9H21NOSi (±0.01 eV)

{"isomer": "CN(/C=C\\[Si](C)(C)C)CCCO", "relative_enthalpy_ev": 0.177}
{"isomer": "CN(/C=C/[Si](C)(C)C)CCCO", "relative_enthalpy_ev": 0.000}

### C11H12N2O3 (±0.03 eV)

{"isomer": "CN(/C=C/C=O)Cc1ccc([N+](=O)[O-])cc1", "relative_enthalpy_ev": 4.754}
{"isomer": "CC(=O)O[C@@](N)(C#N)COc1ccccc1", "relative_enthalpy_ev": 1.639}
{"isomer": "CC(=O)OC[C@@](N)(C#N)Oc1ccccc1", "relative_enthalpy_ev": 1.636}
{"isomer": "COC(=O)/C=N\\C(=O)Cc1ccc(N)cc1", "relative_enthalpy_ev": 1.543}
{"isomer": "CC(=O)OCC(=O)/N=C/c1ccc(N)cc1", "relative_enthalpy_ev": 1.003}
{"isomer": "CC(=O)N[C@@H]1C(=O)OC[C@@H]1c1ccncc1", "relative_enthalpy_ev": 0.587}
{"isomer": "CC(=O)[C@@H](NC(=O)c1ccccc1)C(N)=O", "relative_enthalpy_ev": 0.003}
{"isomer": "CC(=O)NCC(=O)c1cccc(C(N)=O)c1", "relative_enthalpy_ev": 0.000}

### C5H5FO4 (±0.009 eV)

{"isomer": "O=C(/C=C(/O)C(=O)O)CF", "relative_enthalpy_ev": 0.024}
{"isomer": "O=C(/C=C(\\O)C(=O)O)CF", "relative_enthalpy_ev": 0.000}

### C20H29N (±0.013 eV)

{"isomer": "c1ccc(N[C@@H]2CCC[C@@H]3CC[C@@H]4CCCC[C@@H]4[C@@H]32)cc1", "relative_enthalpy_ev": 0.412}
{"isomer": "c1ccc(N[C@@H]2CCC[C@@H]3CC[C@H]4CCCC[C@@H]4[C@H]32)cc1", "relative_enthalpy_ev": 0.169}
{"isomer": "c1ccc(N[C@@H]2CCC[C@@H]3CC[C@H]4CCCC[C@H]4[C@@H]32)cc1", "relative_enthalpy_ev": 0.071}
{"isomer": "c1ccc(N[C@@H]2CCC[C@@H]3CC[C@@H]4CCCC[C@H]4[C@@H]32)cc1", "relative_enthalpy_ev": 0.000}

### C17H29N3O2 (±0.04 eV)

{"isomer": "CC(C)(CNN)C[C@@](C)(CC(=O)O)[C@H]1CCc2[nH]ccc2C1", "relative_enthalpy_ev": 1.411}
{"isomer": "CC(=O)N[C@@H]1C[C@@H](N)NCC[C@H]2CC[C@]21C(=O)C1CCCC1", "relative_enthalpy_ev": 1.191}
{"isomer": "O=C(O[C@@H]1CCCN1)[C@@H]1[C@H]2CCCN[C@@H]2C[C@@H]2CCCN[C@@H]21", "relative_enthalpy_ev": 0.299}
{"isomer": "O=C[C@@H]1CCC[C@H]2CNCC[C@]21NC(=O)NC1CCCCC1", "relative_enthalpy_ev": 0.000}

### C6H12BrFO (±0.018 eV)

{"isomer": "OCCCC[C@@H](Br)CF", "relative_enthalpy_ev": 0.093}
{"isomer": "OCC[C@@H](Br)CCCF", "relative_enthalpy_ev": 0.000}